## Conformers (computed, gas phase, atoms numbered as in the SMILES, hydrogens last, ±0.004 eV)

### CS[C@@H]1CC[C@H](C(C)(C)CN(C)C)[C@@H](Cl)C1

conformer	shape	relative energy (eV)
1	C1-S2-C3-C4 -68°; C5-C6-C7-C8 36°; C6-C7-C10-N11 65°; C7-C10-N11-C12 -116°; S2 on C3 equatorial; C7 on C6 axial; Cl15 on C14 axial	0.000
2	C1-S2-C3-C4 -179°; C5-C6-C7-C8 -74°; C6-C7-C10-N11 -62°; C7-C10-N11-C12 -106°	0.026
3	C1-S2-C3-C4 -73°; C5-C6-C7-C8 168°; C6-C7-C10-N11 174°; C7-C10-N11-C12 -111°	0.040
4	C1-S2-C3-C4 -167°; C5-C6-C7-C8 -59°; C6-C7-C10-N11 -42°; C7-C10-N11-C12 -83°; S2 on C3 equatorial; C7 on C6 axial; Cl15 on C14 axial	0.043
5	C1-S2-C3-C4 -69°; C5-C6-C7-C8 -63°; C6-C7-C10-N11 173°; C7-C10-N11-C12 -116°; S2 on C3 equatorial; C7 on C6 axial; Cl15 on C14 axial	0.055

### CS[C@@H]1CC[C@H](C(C)(C)CN(C)C)[C@H](Cl)C1

conformer	shape	relative energy (eV)
1	C1-S2-C3-C4 174°; C5-C6-C7-C8 -43°; C6-C7-C10-N11 59°; C7-C10-N11-C12 111°; S2 on C3 axial; C7 on C6 equatorial; Cl15 on C14 axial	0.000
2	C1-S2-C3-C4 -79°; C5-C6-C7-C8 -41°; C6-C7-C10-N11 -177°; C7-C10-N11-C12 -124°; S2 on C3 axial; C7 on C6 equatorial; Cl15 on C14 axial	0.017
3	C1-S2-C3-C4 -78°; C5-C6-C7-C8 -42°; C6-C7-C10-N11 -174°; C7-C10-N11-C12 118°; S2 on C3 axial; C7 on C6 equatorial; Cl15 on C14 axial	0.032
4	C1-S2-C3-C4 175°; C5-C6-C7-C8 72°; C6-C7-C10-N11 -52°; C7-C10-N11-C12 149°; S2 on C3 axial; C7 on C6 equatorial; Cl15 on C14 axial	0.032
5	C1-S2-C3-C4 -79°; C5-C6-C7-C8 -160°; C6-C7-C10-N11 -51°; C7-C10-N11-C12 153°; S2 on C3 axial; C7 on C6 equatorial; Cl15 on C14 axial	0.064